Calculated isomers (isolated molecules, 298.15 K):

**C4H7F3S (±0.4 kcal/mol)**

| isomer | ΔH relative to the lowest isomer listed (kcal/mol) |
| --- | --- |
| CSCCC(F)(F)F | 0.0 |
| CCSCC(F)(F)F | 1.5 |
| CS[C@@H](F)CC(F)F | 11.8 |
| FCCSCC(F)F | 15.4 |

**C6H15N2O2P (±0.2 kcal/mol)**

| isomer | ΔH relative to the lowest isomer listed (kcal/mol) |
| --- | --- |
| CP(C)[C@@H](N)O[C@@H]1CNCO1 | 0.0 |
| CP(C)[C@@H](N)O[C@H]1CNCO1 | 0.9 |

**C13H20ClNO3 (±0.3 kcal/mol)**

| isomer | ΔH relative to the lowest isomer listed (kcal/mol) |
| --- | --- |
| NC(=O)[C@@H]1[C@@H]2CCC[C@H]2[C@@H](C(=O)O)CCC[C@@H]1Cl | 0.0 |
| NC(=O)[C@@H]1[C@@H]2CCC[C@@H]2[C@@H](C(=O)O)CCC[C@H]1Cl | 1.2 |
| NC(=O)[C@@H]1[C@@H]2CCC[C@@H]2[C@@H](C(=O)O)CCC[C@@H]1Cl | 2.0 |
| NC(=O)[C@@H]1[C@@H]2CCC[C@@H]2[C@H](C(=O)O)CCC[C@H]1Cl | 3.3 |

**C11H18N6O3S (±0.3 kcal/mol)**

| isomer | ΔH relative to the lowest isomer listed (kcal/mol) |
| --- | --- |
| Cc1n[nH]nc1[C@@H](N[C@@H]1CC[C@H](S)[C@@H]([N+](=O)[O-])C1)C(N)=O | 0.0 |
| Cc1n[nH]nc1[C@@H](N[C@@H]1CC[C@H](S)[C@H]([N+](=O)[O-])C1)C(N)=O | 0.5 |
| Cc1n[nH]nc1[C@@H](N[C@@H]1CC[C@@H](S)[C@@H]([N+](=O)[O-])C1)C(N)=O | 1.2 |
| Cc1n[nH]nc1[C@@H](N[C@@H]1CC[C@@H](S)[C@H]([N+](=O)[O-])C1)C(N)=O | 1.3 |

**C12H13F3O (±0.7 kcal/mol)**

| isomer | ΔH relative to the lowest isomer listed (kcal/mol) |
| --- | --- |
| FC(F)(F)Oc1ccc2c(c1)CCCCC2 | 0.0 |
| CC/C=C(\O)Cc1ccc(C(F)(F)F)cc1 | 12.8 |
| OCCC/C=C/c1ccc(C(F)(F)F)cc1 | 17.8 |

**C7H10O2 (±0.19 kcal/mol)**

| isomer | ΔH relative to the lowest isomer listed (kcal/mol) |
| --- | --- |
| CC(=O)C/C(C)=C\C=O | 0.0 |
| CC(=O)C/C(C)=C/C=O | 1.2 |

**C10H13NO (±0.2 kcal/mol)**

| isomer | ΔH relative to the lowest isomer listed (kcal/mol) |
| --- | --- |
| C=CC/C=C\O[C@@H](C=C)CC#N | 0.0 |
| C=CC/C=C/O[C@@H](C=C)CC#N | 0.3 |

**C7H11N (±0.18 kcal/mol)**

| isomer | ΔH relative to the lowest isomer listed (kcal/mol) |
| --- | --- |
| C=C(C)/C=C/C(=C)N | 0.0 |
| C=C(C)/C=C\C(=C)N | 6.0 |